**Isomers, computed (isolated molecules, 298.15 K)**

C18H25N2O2P (±1.4 kJ/mol)

| isomer | ΔH relative to the lowest isomer listed (kJ/mol) |
| --- | --- |
| CP(C)[C@H]1[C@H]([C@H](/C=N/O)CCc2ccccc2)CCO[C@H]1C#N | 0.0 |
| CP(C)[C@H]1[C@H]([C@H](/C=N\O)CCc2ccccc2)CCO[C@H]1C#N | 3.0 |
| CP(C)[C@H]1[C@H]([C@H](/C=N/O)CCc2ccccc2)CCO[C@@H]1C#N | 9.3 |
| CP(C)[C@H]1[C@H]([C@@H](/C=N/O)CCc2ccccc2)CCO[C@H]1C#N | 10.8 |

C11H10N2O (±1 kJ/mol)

| isomer | ΔH relative to the lowest isomer listed (kJ/mol) |
| --- | --- |
| N#Cc1ccc(/C=N/C[C@H]2CO2)cc1 | 0.0 |
| N#Cc1ccc(/C=N\C[C@H]2CO2)cc1 | 20.7 |

C15H18N2OS (±3 kJ/mol)

| isomer | ΔH relative to the lowest isomer listed (kJ/mol) |
| --- | --- |
| O[C@H](c1ccncn1)c1csc2c1CCCCCC2 | 0.0 |
| CC(=O)c1ccc(C#N)cc1SCN1CC[C@H](C)C1 | 53.7 |
| CCOc1cccc(Sc2n[nH]c3c2CCC3)c1C | 80.8 |

C13H14N4O (±3 kJ/mol)

| isomer | ΔH relative to the lowest isomer listed (kJ/mol) |
| --- | --- |
| C[C@H](CNC(=O)c1cnccn1)c1cccnc1 | 0.0 |
| O=C(c1nnnc2ccncc12)C1CCCCC1 | 182.3 |

C17H30N2O4 (±1.4 kJ/mol)

| isomer | ΔH relative to the lowest isomer listed (kJ/mol) |
| --- | --- |
| NC1(N)CC[C@H]2[C@H](C1)[C@H](CO[C@@H]1CCCOC1)CC[C@@H]2C(=O)O | 0.0 |
| NC1(N)CC[C@H]2[C@H](C1)[C@H](CO[C@H]1CCCOC1)CC[C@@H]2C(=O)O | 16.0 |
| NC1(N)CC[C@H]2[C@H](C1)[C@@H](CO[C@H]1CCCOC1)CC[C@H]2C(=O)O | 18.2 |
| NC1(N)CC[C@H]2[C@H](C1)[C@H](CO[C@H]1CCCOC1)CC[C@H]2C(=O)O | 36.1 |

C12H12N6O4S (±4 kJ/mol)

| isomer | ΔH relative to the lowest isomer listed (kJ/mol) |
| --- | --- |
| CC(=O)Nc1nc(S(=O)(=O)c2cccc(N)n2)ncc1C(N)=O | 0.0 |
| C[C@H](CS(=O)(=O)c1nnn[nH]1)c1cc2c(C(=O)O)ccnc2[nH]1 | 148.8 |
| NN(C(=O)c1cnc2c(c1)[C@H](S(N)(=O)=O)CO2)c1cnccn1 | 165.3 |
| COC(=O)[C@H]1[C@H](/N=C/c2ncc3nccnc3n2)[C@H]1S(N)(=O)=O | 219.2 |
| N#CNc1cc([C@H](O)c2nncs2)cc([N+](=O)[O-])c1COCN | 492.2 |
| NS(=O)(=O)[C@H](CO)c1c(C#Cn2cnnn2)cccc1/C=N/O | 568.2 |
| C#C[C@](C)(c1ncc(NS(=O)(=O)C2CC2)o1)n1nnnc1C=O | 568.6 |

C19H27N3O (±1.4 kJ/mol)

| isomer | ΔH relative to the lowest isomer listed (kJ/mol) |
| --- | --- |
| OCC[C@H]1CN(/C=C/c2cccnn2)CCC[C@@H]2C[C@H]3C[C@H]3[C@H]12 | 0.0 |
| OCC[C@H]1CN(/C=C/c2cccnn2)CCC[C@H]2C[C@@H]3C[C@@H]3[C@H]21 | 2.1 |

C8H12N2O2 (±2 kJ/mol)

| isomer | ΔH relative to the lowest isomer listed (kJ/mol) |
| --- | --- |
| CC(C)(C)c1cc(C(=O)O)n[nH]1 | 0.0 |
| CC(C)c1cc(CC(=O)O)[nH]n1 | 5.6 |
| CC(C)c1cc(CC(=O)O)n[nH]1 | 7.3 |
| CCc1oc(C(N)=O)cc1CN | 29.9 |
| CC(=O)Nc1oc(C)cc1CN | 46.8 |
| CC(=O)Oc1cc(C(C)C)n[nH]1 | 55.7 |
| COC(=O)c1cc(C(C)C)[nH]n1 | 56.1 |
| CC(=O)Cc1cc(CCO)[nH]n1 | 84.6 |
| CC(=O)Oc1ccc(N(C)C)[nH]1 | 92.3 |
| CC(=O)Nc1cocc1N(C)C | 116.3 |
| COCc1cc(CC(C)=O)[nH]n1 | 135.7 |
| CC(C)(C)c1ccc([N+](=O)[O-])[nH]1 | 280.7 |